Computed conformers (isolated molecules, atoms numbered as in the SMILES, hydrogens last, from a machine-learned potential, ±0.4 kJ/mol):

CC(C)(C)/C=C\c1cccc(N)c1

conformer  shape                                                      energy above the lowest (kJ/mol)
1          C1-C2-C5-C6 148°; C5-C6-C7-C8 73°; C10-C11-N12-H28 158°    0.00
2          C1-C2-C5-C6 30°; C5-C6-C7-C8 -111°; C10-C11-N12-H28 156°   0.25
3          C1-C2-C5-C6 104°; C5-C6-C7-C8 -80°; C10-C11-N12-H28 -155°  0.31
4          C1-C2-C5-C6 -141°; C5-C6-C7-C8 109°; C10-C11-N12-H28 -27°  0.42

CC(C)(C)c1cccc(/C=C/C(F)(F)F)c1

conformer  shape                                                       energy above the lowest (kJ/mol)
1          C1-C2-C5-C6 59°; C8-C9-C10-C11 177°; C10-C11-C12-F13 -120°  0.00
2          C1-C2-C5-C6 0°; C8-C9-C10-C11 5°; C10-C11-C12-F13 0°        0.19

CC(C)(C)c1cccc(/C=C\C(F)(F)F)c1

conformer  shape                                                        energy above the lowest (kJ/mol)
1          C1-C2-C5-C6 -4°; C8-C9-C10-C11 146°; C10-C11-C12-F13 85°     0.00
2          C1-C2-C5-C6 -180°; C8-C9-C10-C11 -146°; C10-C11-C12-F13 36°  0.25
3          C1-C2-C5-C6 60°; C8-C9-C10-C11 -35°; C10-C11-C12-F13 -38°    1.98
4          C1-C2-C5-C6 0°; C8-C9-C10-C11 -37°; C10-C11-C12-F13 85°      2.19

CC(C)(C)c1cccc(/C=C/C2CCC2)c1

conformer  shape                                                        energy above the lowest (kJ/mol)
1          C1-C2-C5-C6 180°; C8-C9-C10-C11 172°; C10-C11-C12-C13 -128°  0.00
2          C1-C2-C5-C6 1°; C8-C9-C10-C11 7°; C10-C11-C12-C13 -128°      0.15
3          C1-C2-C5-C6 -60°; C8-C9-C10-C11 161°; C10-C11-C12-C13 -133°  0.36
4          C1-C2-C5-C6 -179°; C8-C9-C10-C11 -9°; C10-C11-C12-C13 129°   0.46

CC(C)(C)c1cccc(/C=C\C2CCC2)c1

conformer  shape                                                        energy above the lowest (kJ/mol)
1          C1-C2-C5-C6 1°; C8-C9-C10-C11 -142°; C10-C11-C12-C13 146°    0.00
2          C1-C2-C5-C6 179°; C8-C9-C10-C11 142°; C10-C11-C12-C13 -144°  0.78
3          C1-C2-C5-C6 -2°; C8-C9-C10-C11 -43°; C10-C11-C12-C13 -139°   3.13
4          C1-C2-C5-C6 1°; C8-C9-C10-C11 -145°; C10-C11-C12-C13 156°    4.73
5          C1-C2-C5-C6 58°; C8-C9-C10-C11 -38°; C10-C11-C12-C13 112°    7.42

CC(C)(C)c1cccc(/C=C\CCl)c1

conformer  shape                                                         energy above the lowest (kJ/mol)
1          C1-C2-C5-C6 -3°; C8-C9-C10-C11 141°; C10-C11-C12-Cl13 104°    0.00
2          C1-C2-C5-C6 59°; C8-C9-C10-C11 141°; C10-C11-C12-Cl13 104°    1.24
3          C1-C2-C5-C6 -60°; C8-C9-C10-C11 -41°; C10-C11-C12-Cl13 105°   3.41
4          C1-C2-C5-C6 -1°; C8-C9-C10-C11 -41°; C10-C11-C12-Cl13 105°    3.61
5          C1-C2-C5-C6 122°; C8-C9-C10-C11 -43°; C10-C11-C12-Cl13 -130°  6.92